Bond strengths of COc1cc(C(C)=O)cc(C(F)(F)F)c1 (computed, gas phase, 298.15 K, ±0.6 kcal/mol)

bond,radicals formed,bond dissociation enthalpy (kcal/mol)
C-F,COc1cc([C](F)F)cc(C(C)=O)c1 + fluorine atom ([F]),119.6
C-H,COc1[c]c(C(F)(F)F)cc(C(C)=O)c1 + hydrogen atom ([H]),115.0
C-H,COc1cc(C(C)=O)[c]c(C(F)(F)F)c1 + hydrogen atom ([H]),114.3
C-H,COc1[c]c(C(C)=O)cc(C(F)(F)F)c1 + hydrogen atom ([H]),113.5
C-C,COc1c[c]cc(C(C)=O)c1 + F[C](F)F,110.2
C-O,methoxy radical (C[O]) + CC(=O)c1c[c]cc(C(F)(F)F)c1,103.3
C-H,[CH2]Oc1cc(C(C)=O)cc(C(F)(F)F)c1 + hydrogen atom ([H]),98.6
C-C,COc1c[c]cc(C(F)(F)F)c1 + acetyl radical (C[C]=O),98.3
C-H,[CH2]C(=O)c1cc(OC)cc(C(F)(F)F)c1 + hydrogen atom ([H]),96.8
C-C,COc1cc([C]=O)cc(C(F)(F)F)c1 + methyl radical ([CH3]),86.1
C-O,methyl radical ([CH3]) + CC(=O)c1cc([O])cc(C(F)(F)F)c1,68.4